## Computed reaction enthalpies from bond strengths (isolated molecules, 298.15 K, bond dissociation enthalpies in kcal/mol, from a machine-learned potential, ±0.7 kcal/mol)

O=CC#CNc1cc2ncoc2c(F)c1C(F)(F)F + C (methane) → Cc1c(NC#CC=O)cc2ncoc2c1F + FC(F)F (fluoroform); broken C-C in O=CC#CNc1cc2ncoc2c(F)c1C(F)(F)F 107.8, C-H in C (methane) 104.7; formed C-C in Cc1c(NC#CC=O)cc2ncoc2c1F 107.6, C-H in FC(F)F (fluoroform) 106.6; ΔH 212.5 - 214.2 = -1.7 kcal/mol

CCc1cc(SC)cc(C(F)(F)F)c1 + CCl (chloromethane) → CSc1cc(C(C)C)cc(C(F)(F)F)c1 + Cl (hydrogen chloride); broken C-H in CCc1cc(SC)cc(C(F)(F)F)c1 87.8, C-Cl in CCl (chloromethane) 83.6; formed C-C in CSc1cc(C(C)C)cc(C(F)(F)F)c1 77.0, H-Cl in Cl (hydrogen chloride) 103.0; ΔH 171.4 - 180.0 = -8.6 kcal/mol